# Tautomers (computed, isolated molecules, 298.15 K, from a machine-learned potential, ±1.5 kJ/mol)

tautomer A: tautomer B; ΔH (A to B) (kJ/mol); ΔG (A to B) (kJ/mol)
NC1C=CC=CC1=O: NC1=CCC=CC1=O; -43; -41
NC1C=CC=CC1=O: N=C1CC=CCC1=O; 2; 0
NC1C=CC=CC1=O: Nc1ccccc1O; -100; -97
NC1C=CC=CC1=O: N=C1CCC=CC1=O; -15; -14